## Heats of reaction, calculated (isolated molecules, 298.15 K, ±3 kJ/mol)

reaction: type, reaction enthalpy (kJ/mol), ΔG (kJ/mol)
NNC1CC(CO)CCCC1Br → NNC1C=CCCC(CO)C1 + hydrogen bromide (Br): loss of hydrogen bromide, 83.5, 37.2
NNC1CC(CO)CCCC1Br → NNC1=CCCCC(CO)C1 + hydrogen bromide (Br): loss of hydrogen bromide, 48.8, -0.2
NNC1CC(CO)CCCC1Br + chlorine (ClCl) → NNC1CC(Cl)(CO)CCCC1Br + hydrogen chloride (Cl): chlorination of a saturated carbon, -140.9, -140.0
NNC1CC(CO)CCCC1Br → C=C1CCCC(Br)C(NN)C1 + water (O): loss of water, 28.5, -23.2
NNC1CC(CO)CCCC1Br → NNC1CC(C=O)CCCC1Br + hydrogen ([H][H]): loss of hydrogen from the alcohol, 76.0, 36.1
NNC1CC(CO)CCCC1Br + ammonia (N) → NNC1CC(CO)CCCC1N + hydrogen bromide (Br): exchange of bromine for amino, 31.8, 28.9
NNC1CC(CO)CCCC1Br + hydrogen chloride (Cl) → NNC1CC(CO)CCCC1Cl + hydrogen bromide (Br): exchange of bromine for chlorine, 19.8, 15.5
NNC1CC(CO)CCCC1Br + methane (C) → CC1CCCC(Br)C(NN)C1 + methanol (CO): exchange of groups with methane, 40.3, 26.8
CC(=O)CSCN + hydrogen ([H][H]) → CC(O)CSCN: hydrogenation of the C=O bond, -65.0, -23.0
CC(=O)CSCN + chlorine (ClCl) → CC(=O)C(Cl)SCN + hydrogen chloride (Cl): chlorination of a saturated carbon, -108.6, -105.3
CC(=O)CSCN + hydroxylamine (NO) → CC(CSCN)=NO + water (O): oxime formation, -50.9, -41.3
CC(=O)CSCN + water (O) → CC(O)(O)CSCN: hydration of the carbonyl group, -32.2, 20.6
CC(=O)CSCN + methanol (CO) → COC(C)(O)CSCN: addition of methanol to the carbonyl group, -36.5, 22.2
CC(=O)CSCN + methane (C) → acetone (CC(C)=O) + CSCN: exchange of groups with methane, 15.7, 4.4
CC(=O)CSCN + chlorine (ClCl) → CC(=O)CSC(N)Cl + hydrogen chloride (Cl): chlorination of a saturated carbon, -129.0, -126.7
CC(=O)CSCN + methylamine (CN) → CN=C(C)CSCN + water (O): imine formation with methylamine, 1.8, 7.3